Electron affinities of radicals (calculated, gas phase, 298.15 K, ±0.6 kcal/mol):

| radical | anion | electron affinity (kcal/mol) |
| --- | --- | --- |
| [CH2]C(=O)NCC(=O)c1cccc(C(F)(F)F)c1 | [CH2-]C(=O)NCC(=O)c1cccc(C(F)(F)F)c1 | 48.6 |
| CC(=O)N[CH]C(=O)c1cccc(C(F)(F)F)c1 | CC(=O)N[CH-]C(=O)c1cccc(C(F)(F)F)c1 | 53.8 |
| CCOC(=O)[N]CC1CC1 | CCOC(=O)[N-]CC1CC1 | 61.9 |
| CC(=O)[N]CC(=O)c1cccc(C(F)(F)F)c1 | CC(=O)[N-]CC(=O)c1cccc(C(F)(F)F)c1 | 76.5 |